Isomers, calculated (gas phase, 298.15 K, machine-learned potential, ±1.3 kJ/mol)

**C11H21NS**

isomer: relative enthalpy (kJ/mol)
CN[C@@H]1CC[C@H]2CCCCS[C@@H]2C1: 5
CN[C@@H]1CC[C@@H]2CCCCS[C@@H]2C1: 4
CN[C@@H]1CC[C@@H]2CCCCS[C@H]2C1: 12
CN[C@@H]1CC[C@H]2CCCCS[C@H]2C1: 0

**C6H6O3**

C#CCC(=O)C=C(O)O: 141
CC(=O)Oc1ccoc1: 61
Oc1ccc(O)c(O)c1: 0
2-methoxycarbonylfuran (COC(=O)c1ccco1): 52
O=C(CO)c1ccco1: 79
C#C[C@@H]1O[C@H]1OC(C)=O: 260